# Electron affinities of radicals (computed, gas phase, 298.15 K, ±0.5 kcal/mol)

radical	anion	electron affinity (kcal/mol)
C=Cc1cc(C[NH])on1	C=Cc1cc(C[NH-])on1	30.6